Bond dissociation enthalpies, computed (isolated molecules, 298.15 K, machine-learned potential, ±0.5 kcal/mol)

N=CB(O)O:

bond: radicals formed | bond dissociation enthalpy (kcal/mol)
- B-O: N=C[B]O + [OH] (hydroxyl radical) | 152.7
- O-H: N=CB([O])O + [H] (hydrogen atom) | 114.7
- C-B: [CH]=N + O[B]O | 101.6
- C-H: N=[C]B(O)O + [H] (hydrogen atom) | 92.5
- N-H: [N]=CB(O)O + [H] (hydrogen atom) | 86.9

FCC=NCC(F)(F)F:

- C-F: FCC=NC[C](F)F + [F] (fluorine atom) | 127.4
- C-F: [F] (fluorine atom) + [CH2]C=NCC(F)(F)F | 99.0
- C-H: FC[C]=NCC(F)(F)F + [H] (hydrogen atom) | 98.4
- C-C: [CH2]F + [CH]=NCC(F)(F)F | 90.7
- C-H: FCC=N[CH]C(F)(F)F + [H] (hydrogen atom) | 90.5
- C-H: F[CH]C=NCC(F)(F)F + [H] (hydrogen atom) | 87.3
- C-C: [CH2]N=CCF + F[C](F)F | 86.7
- C-N: [N]=CCF + [CH2]C(F)(F)F | 76.8

CSC(=O)CCl:

- C-H: [CH2]SC(=O)CCl + [H] (hydrogen atom) | 95.8
- C-H: CSC(=O)[CH]Cl + [H] (hydrogen atom) | 89.6
- C-C: CS[C]=O + [CH2]Cl | 76.8
- C-S: [CH3] (methyl radical) + O=C([S])CCl | 75.5
- C-Cl: [CH2]C(=O)SC + [Cl] (chlorine atom) | 74.7
- C-S: C[S] + O=[C]CCl | 73.3

c1nncc2c1CCN2:

- C-H: [c]1nncc2c1CCN2 + [H] (hydrogen atom) | 108.8
- C-H: [c]1nncc2c1NCC2 + [H] (hydrogen atom) | 108.2
- C-H: [CH]1Cc2cnncc2N1 + [H] (hydrogen atom) | 90.9
- N-H: c1nncc2c1CC[N]2 + [H] (hydrogen atom) | 88.1
- C-H: [CH]1CNc2cnncc21 + [H] (hydrogen atom) | 85.4

FCBCC1CCC1:

- B-H: FC[B]CC1CCC1 + [H] (hydrogen atom) | 104.1
- C-B: [CH2]F + [BH]CC1CCC1 | 102.9
- C-B: [BH]CF + [CH2]C1CCC1 | 102.8
- C-F: [F] (fluorine atom) + [CH2]BCC1CCC1 | 102.8
- C-H: FCBCC1[CH]CC1 + [H] (hydrogen atom) | 100.4
- C-H: FCBCC1C[CH]C1 + [H] (hydrogen atom) | 100.2
- C-H: FCBC[C]1CCC1 + [H] (hydrogen atom) | 91.9
- C-H: FCB[CH]C1CCC1 + [H] (hydrogen atom) | 88.7
- C-H: F[CH]BCC1CCC1 + [H] (hydrogen atom) | 86.9
- C-C: [CH2]BCF + [CH]1CCC1 | 81.8

C=Cc1cncc(F)c1:

- C-F: C=Cc1c[c]cnc1 + [F] (fluorine atom) | 125.4
- C-C: [CH]=C (vinyl radical) + Fc1c[c]cnc1 | 116.4
- C-H: C=Cc1[c]c(F)cnc1 + [H] (hydrogen atom) | 114.4
- C-H: [CH]=Cc1cncc(F)c1 + [H] (hydrogen atom) | 111.1
- C-H: C=Cc1cn[c]c(F)c1 + [H] (hydrogen atom) | 108.4
- C-H: C=Cc1[c]ncc(F)c1 + [H] (hydrogen atom) | 107.6
- C-H: C=[C]c1cncc(F)c1 + [H] (hydrogen atom) | 103.5

O=[N+]([O-])C=CCF:

- C-H: O=[N+]([O-])[C]=CCF + [H] (hydrogen atom) | 117.8
- C-H: O=[N+]([O-])C=[C]CF + [H] (hydrogen atom) | 112.3
- C-C: [CH]=C[N+](=O)[O-] + [CH2]F | 104.8
- C-F: [CH2]C=C[N+](=O)[O-] + [F] (fluorine atom) | 95.2
- C-H: O=[N+]([O-])C=C[CH]F + [H] (hydrogen atom) | 82.8
- C-N: O=[N+][O-] + [CH]=CCF | 71.6

NCN1CCN(N)CC1:

- N-H: [NH]CN1CCN(N)CC1 + [H] (hydrogen atom) | 102.2
- C-H: NCN1C[CH]N(N)CC1 + [H] (hydrogen atom) | 94.1
- C-H: N[CH]N1CCN(N)CC1 + [H] (hydrogen atom) | 92.6
- C-H: NCN1[CH]CN(N)CC1 + [H] (hydrogen atom) | 92.3
- N-H: [NH]N1CCN(CN)CC1 + [H] (hydrogen atom) | 81.7
- C-N: [NH2] (amino radical) + [CH2]N1CCN(N)CC1 | 80.8
- C-N: [CH2]N + NN1CC[N]CC1 | 77.2
- N-N: NCN1CC[N]CC1 + [NH2] (amino radical) | 64.5